Distorted molecules: calculated positions (Å), relaxed positions (Å), forces (eV/Å, ±0.009) and work on the way back, half of force times distance (eV); atoms in the order of the SMILES, hydrogens last

## COC/N=C/C=C\CC(C)=O

Positions:
C1 -3.268 1.994 0.670
O2 -2.300 1.036 0.423
C3 -2.491 -0.046 1.287
N4 -1.520 -1.076 1.231
C5 -0.555 -0.921 0.353
C6 0.430 -1.945 0.173
C7 1.440 -1.983 -0.651
C8 1.872 -0.897 -1.605
C9 3.017 -0.018 -1.147
C10 2.715 0.979 -0.112
O11 4.186 -0.280 -1.543
H12 -4.215 1.561 0.320
H13 -3.274 2.381 1.605
H14 -3.116 2.803 -0.173
H15 -2.493 0.363 2.369
H16 -3.505 -0.483 1.094
H17 -0.563 -0.054 -0.361
H18 0.421 -2.792 0.829
H19 2.240 -2.699 -0.676
H20 2.140 -1.230 -2.661
H21 0.992 -0.125 -1.787
H22 2.146 0.595 0.720
H23 2.133 1.819 -0.614
H24 3.629 1.357 0.296

Relaxed positions:
C1 -3.278 2.002 0.578
O2 -2.275 1.025 0.415
C3 -2.474 -0.056 1.296
N4 -1.483 -1.083 1.183
C5 -0.559 -0.949 0.313
C6 0.459 -1.983 0.184
C7 1.489 -1.952 -0.675
C8 1.815 -0.857 -1.649
C9 3.012 -0.070 -1.129
C10 2.713 1.003 -0.118
O11 4.135 -0.322 -1.501
H12 -4.269 1.590 0.368
H13 -3.274 2.407 1.593
H14 -3.068 2.801 -0.127
H15 -2.465 0.302 2.332
H16 -3.451 -0.516 1.108
H17 -0.513 -0.074 -0.331
H18 0.347 -2.827 0.852
H19 2.192 -2.776 -0.661
H20 2.099 -1.286 -2.608
H21 0.969 -0.187 -1.793
H22 2.087 0.605 0.681
H23 2.150 1.804 -0.601
H24 3.636 1.401 0.291

Forces:
C1 -0.711 0.547 -6.300
O2 1.187 -0.469 0.163
C3 -0.980 0.523 1.759
N4 1.871 0.159 -1.541
C5 -2.079 0.720 -0.005
C6 -0.386 -1.015 1.549
C7 2.701 1.711 -2.369
C8 -2.278 2.403 -2.463
C9 2.952 -2.658 -0.516
C10 -0.505 1.802 -0.570
O11 -2.845 1.093 0.863
H12 -0.358 0.180 0.854
H13 -0.034 1.145 2.930
H14 -0.001 -1.110 2.018
H15 -0.087 -0.692 -1.328
H16 0.674 0.105 0.217
H17 0.083 -0.737 0.890
H18 -0.625 -0.256 0.534
H19 -0.357 -0.993 0.599
H20 -0.287 -0.137 1.519
H21 1.429 -1.527 0.365
H22 -0.505 -0.317 -0.034
H23 0.611 -0.905 0.822
H24 0.532 0.430 0.044

Work:
C1 0.296
O2 0.017
C3 -0.003
N4 0.071
C5 -0.006
C6 0.022
C7 0.121
C8 0.167
C9 0.057
C10 0.024
O11 0.068
H12 0.033
H13 -0.003
H14 0.047
H15 0.044
H16 0.018
H17 0.023
H18 0.034
H19 0.051
H20 0.050
H21 0.030
H22 0.014
H23 0.017
H24 0.011

Sum of the work: 1.204 eV. Energy above the relaxed shape: 1.221 eV

## CC(=O)C/C=C\Cc1ccc(Cl)cc1

Positions:
C1 0.234 -3.556 0.979
C2 -0.949 -2.434 0.392
O3 -1.490 -1.628 1.282
C4 -0.994 -2.469 -1.083
C5 0.294 -1.672 -1.633
C6 0.362 -0.367 -1.729
C7 -0.692 0.609 -1.272
C8 -0.306 1.536 -0.215
C9 -0.275 1.330 1.133
C10 0.185 2.171 2.065
C11 0.878 3.316 1.597
Cl12 1.532 4.505 2.850
C13 1.072 3.522 0.296
C14 0.504 2.797 -0.724
H15 -0.082 -4.433 0.815
H16 0.422 -3.441 2.210
H17 1.092 -3.366 0.531
H18 -1.904 -1.979 -1.293
H19 -1.004 -3.454 -1.470
H20 1.086 -2.317 -2.043
H21 1.194 0.202 -2.125
H22 -1.130 1.295 -2.108
H23 -1.628 0.154 -0.959
H24 -0.942 0.436 1.441
H25 0.274 1.918 3.205
H26 1.495 4.470 -0.173
H27 0.541 3.093 -1.836

Relaxed positions:
C1 0.193 -3.444 1.000
C2 -0.852 -2.518 0.441
O3 -1.556 -1.836 1.155
C4 -0.968 -2.448 -1.070
C5 0.204 -1.687 -1.640
C6 0.285 -0.356 -1.726
C7 -0.752 0.635 -1.281
C8 -0.182 1.590 -0.260
C9 -0.295 1.323 1.104
C10 0.262 2.180 2.046
C11 0.942 3.311 1.616
Cl12 1.643 4.383 2.784
C13 1.067 3.601 0.265
C14 0.501 2.736 -0.665
H15 -0.100 -4.477 0.804
H16 0.294 -3.291 2.070
H17 1.149 -3.278 0.504
H18 -1.913 -1.967 -1.309
H19 -0.977 -3.459 -1.481
H20 1.050 -2.273 -1.979
H21 1.192 0.072 -2.141
H22 -1.095 1.205 -2.148
H23 -1.615 0.126 -0.855
H24 -0.827 0.439 1.432
H25 0.171 1.976 3.103
H26 1.591 4.491 -0.050
H27 0.590 2.963 -1.720

Forces:
C1 -3.048 7.731 5.843
C2 1.722 0.585 6.734
O3 1.896 -3.693 -5.088
C4 1.282 2.347 0.190
C5 -1.209 -2.520 -0.046
C6 -0.612 2.310 0.220
C7 -2.944 0.444 -1.423
C8 4.407 4.699 -2.382
C9 -3.844 -3.970 -0.420
C10 2.756 2.291 3.396
C11 -0.152 -0.541 4.206
Cl12 -0.625 -1.279 -1.450
C13 0.778 3.766 -4.610
C14 -2.649 -3.996 0.840
H15 -2.422 -6.688 -1.352
H16 -0.772 -0.055 -3.439
H17 3.886 0.935 -2.207
H18 -0.976 0.708 -1.066
H19 0.119 -0.956 -0.179
H20 -0.349 0.393 0.415
H21 0.449 -0.658 -0.147
H22 1.313 -1.285 0.755
H23 0.071 -0.771 0.175
H24 1.573 1.291 -0.175
H25 -0.684 0.551 -2.408
H26 -0.002 -1.047 1.584
H27 0.038 -0.593 2.039

Work:
C1 0.557
C2 0.224
O3 0.645
C4 0.043
C5 0.073
C6 0.037
C7 0.100
C8 0.454
C9 0.058
C10 0.084
C11 0.036
Cl12 0.091
C13 0.218
C14 0.151
H15 0.176
H16 0.286
H17 0.182
H18 0.017
H19 0.005
H20 0.028
H21 0.043
H22 0.066
H23 0.020
H24 0.093
H25 0.174
H26 0.086
H27 0.158

Sum of the work: 4.106 eV. Energy above the relaxed shape: 4.275 eV